## Bonds broken and formed, calculated (isolated molecules, 298.15 K, bond dissociation enthalpies in kcal/mol, ±0.5 kcal/mol)

COc1cnoc1Cl + S (hydrogen sulfide) → CS (methanethiol) + Oc1cnoc1Cl
Broken: C-O in COc1cnoc1Cl 59.3, S-H in S (hydrogen sulfide) 90.9
Formed: C-S in CS (methanethiol) 74.4, O-H in Oc1cnoc1Cl 82.9
ΔH = 150.2 - 157.3 = -7.1 kcal/mol

COc1cnsc1F + C (methane) → CF (fluoromethane) + COc1cnsc1
Broken: F-C in COc1cnsc1F 119.6, C-H in C (methane) 104.7
Formed: F-C in CF (fluoromethane) 110.3, C-H in COc1cnsc1 117.5
ΔH = 224.3 - 227.8 = -3.5 kcal/mol

COc1cnsc1N + Cl (hydrogen chloride) → NCl + COc1cnsc1
Broken: N-C in COc1cnsc1N 104.5, Cl-H in Cl (hydrogen chloride) 103.0
Formed: N-Cl in NCl 61.3, C-H in COc1cnsc1 117.5
ΔH = 207.5 - 178.8 = 28.7 kcal/mol